Conformers (computed, isolated molecules, atoms numbered as in the SMILES, hydrogens last, from a machine-learned potential, ±0.1 kcal/mol)

Brc1ncccc1Cc1ccccc1

conformer: shape, energy above the lowest (kcal/mol)
1: C6-C7-C8-C9 0°; C7-C8-C9-C10 -89°, 0.00
2: C6-C7-C8-C9 106°; C7-C8-C9-C10 -44°, 0.59
3: C6-C7-C8-C9 -102°; C7-C8-C9-C10 -128°, 0.64
4: C6-C7-C8-C9 -72°; C7-C8-C9-C10 108°, 0.92

C#Cc1cccnc1CN

1: N7-C8-C9-N10 -1°; C8-C9-N10-H17 56°, 0.00
2: N7-C8-C9-N10 -27°; C8-C9-N10-H17 42°, 0.68

C#Cc1cccnc1OC(C)=O

1: N7-C8-O9-C10 -102°; C8-O9-C10-C11 -177°, 0.00
2: N7-C8-O9-C10 45°; C8-O9-C10-C11 25°, 3.48

C#Cc1ncccc1C(=O)OC

1: C7-C8-C9-O10 -22°; C8-C9-O11-C12 180°, 0.00
2: C7-C8-C9-O10 158°; C8-C9-O11-C12 178°, 0.30
3: C7-C8-C9-O10 -68°; C8-C9-O11-C12 -3°, 7.20

C#Cc1ncccc1C(N)=O

1: C7-C8-C9-N10 -178°; C8-C9-N10-H16 -1°, 0.00
2: C7-C8-C9-N10 -49°; C8-C9-N10-H16 -173°, 3.72

C#Cc1ncccc1CN

1: C7-C8-C9-N10 -107°; C8-C9-N10-H17 -63°, 0.00
2: C7-C8-C9-N10 -11°; C8-C9-N10-H17 169°, 0.44
3: C7-C8-C9-N10 -98°; C8-C9-N10-H17 66°, 2.14